# Calculated reaction thermochemistry (gas phase, 298.15 K, ±1.5 to 5 kJ/mol)

| reaction | ΔH (kJ/mol) |
| --- | --- |
| CC(N)Cl → C=CN + Cl | 72.8 |
| CC(N)Cl + O → CC(N)O + Cl | 19.5 |
| CC(N)Cl + ClCl → NC(Cl)CCl + Cl | -110.7 |
| CC(N)Cl + ClCl → CC(N)(Cl)Cl + Cl | -113.5 |
| CC(N)Cl + C → CC + NCCl | 28.3 |
| CC(C)C1CC(=O)N(c2ccccc2)C1 + C → CC1CC(=O)N(c2ccccc2)C1 + CCC | 19.4 |
| CC(C)C1CC(=O)N(c2ccccc2)C1 + O[N+](=O)[O-] → CC(C)C1CC(=O)N(c2cccc([N+](=O)[O-])c2)C1 + O | -130.9 |
| CC(C)C1CC(=O)N(c2ccccc2)C1 + ClCl → CC(CCl)C1CC(=O)N(c2ccccc2)C1 + Cl | -118.7 |
| CC(C)C1CC(=O)N(c2ccccc2)C1 + ClCl → CC(C)C1CC(=O)N(c2ccc(Cl)cc2)C1 + Cl | -122.8 |
| CC(C)C1CC(=O)N(c2ccccc2)C1 + ClCl → CC(C)(Cl)C1CC(=O)N(c2ccccc2)C1 + Cl | -137.5 |
| CC(C)C1CC(=O)N(c2ccccc2)C1 + O[N+](=O)[O-] → CC(C)C1CC(=O)N(c2ccc([N+](=O)[O-])cc2)C1 + O | -131.8 |
| CC(C)C1CC(=O)N(c2ccccc2)C1 + ClCl → CC(C)C1CC(=O)N(c2ccccc2Cl)C1 + Cl | -113.0 |
| c1ccc(-c2cnc(-c3ccccc3)nc2)cc1 + ClCl → Clc1ccc(-c2cnc(-c3ccccc3)nc2)cc1 + Cl | -121.7 |
| c1ccc(-c2cnc(-c3ccccc3)nc2)cc1 + O[N+](=O)[O-] → O=[N+]([O-])c1ccc(-c2cnc(-c3ccccc3)nc2)cc1 + O | -124.9 |
| c1ccc(-c2cnc(-c3ccccc3)nc2)cc1 + ClCl → Clc1cccc(-c2cnc(-c3ccccc3)nc2)c1 + Cl | -121.6 |
| c1ccc(-c2cnc(-c3ccccc3)nc2)cc1 + O[N+](=O)[O-] → O=[N+]([O-])c1nc(-c2ccccc2)ncc1-c1ccccc1 + O | -105.0 |
| O=C(O)N1CCNCC1 + CO → COC(=O)N1CCNCC1 + O | -16.5 |
| O=C(O)N1CCNCC1 + ClCl → O=C(O)N1CCNC(Cl)C1 + Cl | -146.5 |
| O=C(O)N1CCNCC1 + ClCl → O=C(O)N1CCNCC1Cl + Cl | -137.0 |
| O=C(O)N1CCNCC1 + CN → CNC(=O)N1CCNCC1 + O | -9.5 |
| CC(C)c1cnc(Cc2ccccc2)cn1 + C → CCC + Cc1cnc(Cc2ccccc2)cn1 | 18.0 |
| CC(C)c1cnc(Cc2ccccc2)cn1 + ClCl → CC(CCl)c1cnc(Cc2ccccc2)cn1 + Cl | -121.1 |
| CC(C)c1cnc(Cc2ccccc2)cn1 + ClCl → CC(C)c1cnc(Cc2ccc(Cl)cc2)cn1 + Cl | -123.4 |
| CC(C)c1cnc(Cc2ccccc2)cn1 + O[N+](=O)[O-] → CC(C)c1cnc(Cc2ccccc2[N+](=O)[O-])cn1 + O | -120.0 |
| CC(C)c1cnc(Cc2ccccc2)cn1 + ClCl → CC(C)c1cnc(Cc2ccccc2)c(Cl)n1 + Cl | -130.2 |
| CC(C)c1cnc(Cc2ccccc2)cn1 + O[N+](=O)[O-] → CC(C)c1ncc(Cc2ccccc2)nc1[N+](=O)[O-] + O | -109.5 |
| CC(C)c1cnc(Cc2ccccc2)cn1 + ClCl → CC(C)(Cl)c1cnc(Cc2ccccc2)cn1 + Cl | -127.1 |
| CC(=O)OCNC(=O)CN + C → CC(=O)OCNC=O + CCN | 43.2 |
| CC(=O)OCNC(=O)CN + C → CC + NCC(=O)NCOC=O | 42.8 |
| CC(=O)OCNC(=O)CN + ClCl → CC(=O)OCNC(=O)C(N)Cl + Cl | -130.4 |
| CC(=O)OCNC(=O)CN + O → CC(=O)O + NCC(=O)NCO | 8.9 |
| CC(=O)OCNC(=O)CN + ClCl → NCC(=O)NCOC(=O)CCl + Cl | -96.6 |
| CC(=O)OCNC(=O)CN + O → CC(=O)OCN + NCC(=O)O | 24.2 |
| NCc1ccnc(CN)c1 + ClCl → NCc1cc(Cl)nc(CN)c1 + Cl | -131.1 |
| NCc1ccnc(CN)c1 + ClCl → NCc1cc(C(N)Cl)ccn1 + Cl | -139.9 |
| NCc1ccnc(CN)c1 + ClCl → NCc1ccnc(C(N)Cl)c1 + Cl | -146.9 |
| NCc1ccnc(CN)c1 + O[N+](=O)[O-] → NCc1cc(CN)c([N+](=O)[O-])cn1 + O | -113.4 |
| NCc1ccnc(CN)c1 + ClCl → NCc1cc(CN)c(Cl)cn1 + Cl | -121.0 |
| NCc1ccnc(CN)c1 + C → CN + Cc1ccnc(CN)c1 | 15.6 |
| NCc1ccnc(CN)c1 + O[N+](=O)[O-] → NCc1ccnc(CN)c1[N+](=O)[O-] + O | -110.0 |
| CC(C)C1CCCC1C1CC1 + C → CC + CCC1CCCC1C1CC1 | 13.6 |
| CC(C)C1CCCC1C1CC1 + [H][H] → CC(C)C1CCCC1C(C)C | -154.3 |
| CC(C)C1CCCC1C1CC1 + ClCl → CC(C)C1CCCC1C1(Cl)CC1 + Cl | -128.0 |
| CC(C)C1CCCC1C1CC1 + [H][H] → CCCC1CCCC1C(C)C | -151.9 |
| CC(C)C1CCCC1C1CC1 + C → CC1CCCC1C1CC1 + CCC | 13.1 |
| CC(C)C1CCCC1C1CC1 + ClCl → CC(C)C1CCC(Cl)C1C1CC1 + Cl | -136.6 |
| ON1CCN(C2CC2)CC1 + ClCl → ON1CCN(C2CC2Cl)CC1 + Cl | -118.1 |
| ON1CCN(C2CC2)CC1 + ClCl → ON1CCN(C2(Cl)CC2)CC1 + Cl | -138.8 |
| ON1CCN(C2CC2)CC1 + [H][H] → CC(C)N1CCN(O)CC1 | -146.9 |
| ON1CCN(C2CC2)CC1 + [H][H] → CCCN1CCN(O)CC1 | -144.1 |
| NCC=CCP(=O)(O)O + Cl → NCC(Cl)CCP(=O)(O)O | -70.9 |
| NCC=CCP(=O)(O)O + ClCl → NC(Cl)C=CCP(=O)(O)O + Cl | -132.5 |
| NCC=CCP(=O)(O)O + C → CC=CCN + CP(=O)(O)O | 26.9 |
| NCC=CCP(=O)(O)O + O → NCCC(O)CP(=O)(O)O | -45.8 |
| NCC=CCP(=O)(O)O + C → CC=CCP(=O)(O)O + CN | 39.1 |
| NCC=CCP(=O)(O)O + C=CC=C → NCC1CC=CCC1CP(=O)(O)O | -158.7 |
| NCC=CCP(=O)(O)O + Cl → NCCC(Cl)CP(=O)(O)O | -45.5 |
| NCC=CCP(=O)(O)O + Br → NCC(Br)CCP(=O)(O)O | -68.0 |
| C#CCNC(=O)NCc1ccccc1 + O[N+](=O)[O-] → C#CCNC(=O)NCc1cccc([N+](=O)[O-])c1 + O | -129.4 |
| C#CCNC(=O)NCc1ccccc1 + ClCl → C#CCNC(=O)NCc1ccccc1Cl + Cl | -126.7 |
| C#CCNC(=O)NCc1ccccc1 + ClCl → C#CC(Cl)NC(=O)NCc1ccccc1 + Cl | -120.7 |
| C#CCNC(=O)NCc1ccccc1 + C → C#CC + CNC(=O)NCc1ccccc1 | 4.5 |
| C#CCNC(=O)NCc1ccccc1 + ClCl → C#CCNC(=O)NCc1cccc(Cl)c1 + Cl | -124.1 |
| C#CCNC(=O)NCc1ccccc1 + ClCl → C#CCNC(=O)NC(Cl)c1ccccc1 + Cl | -129.3 |
| C#CCNC(=O)NCc1ccccc1 + C → C#CCNC(=O)NC + Cc1ccccc1 | 18.4 |
| C#CCNC(=O)NCc1ccccc1 + O → C#CCNC(=O)O + NCc1ccccc1 | 18.4 |
| CCCC(=O)c1cccc(OC(C)=O)c1 + O → CCCC(O)(O)c1cccc(OC(C)=O)c1 | -11.9 |
| CCCC(=O)c1cccc(OC(C)=O)c1 + ClCl → CCC(Cl)C(=O)c1cccc(OC(C)=O)c1 + Cl | -115.6 |
| CCCC(=O)c1cccc(OC(C)=O)c1 + O → CC(=O)O + CCCC(=O)c1cccc(O)c1 | -11.3 |
| CCCC(=O)c1cccc(OC(C)=O)c1 + ClCl → CC(=O)Oc1cccc(C(=O)CC(C)Cl)c1 + Cl | -131.2 |
| CCCC(=O)c1cccc(OC(C)=O)c1 + ClCl → CCCC(=O)c1ccc(Cl)c(OC(C)=O)c1 + Cl | -118.2 |
| CCCC(=O)c1cccc(OC(C)=O)c1 + ClCl → CCCC(=O)c1cc(Cl)cc(OC(C)=O)c1 + Cl | -119.6 |
| CCCC(=O)c1cccc(OC(C)=O)c1 + O[N+](=O)[O-] → CCCC(=O)c1cccc(OC(C)=O)c1[N+](=O)[O-] + O | -89.5 |
| CCCC(=O)c1cccc(OC(C)=O)c1 + CN → CCCC(=NC)c1cccc(OC(C)=O)c1 + O | 0.8 |